## Geometry and vibrations of NCNc1cncc(OC(=O)[C@H]2CC[C@@H](NN)CC2)c1, C13H21N5O2 (calculated, isolated molecules, Å, at the energy minimum)

Harmonic vibrations (cm^-1): 11, 20, 34, 50, 60, 71, 98, 117, 151, 174, 207, 211, 232, 240, 261, 275, 297, 311, 319, 354, 393, 423, 426, 453, 473, 500, 534, 563, 593, 606, 647, 659, 706, 716, 746, 785, 792, 815, 849, 854, 856, 882, 890, 920, 925, 935, 951, 954, 958, 1016, 1022, 1035, 1043, 1047, 1061, 1101, 1105, 1129, 1154, 1162, 1178, 1186, 1197, 1204, 1221, 1222, 1255, 1265, 1306, 1316, 1325, 1333, 1338, 1347, 1357, 1361, 1372, 1381, 1396, 1404, 1424, 1436, 1455, 1480, 1488, 1489, 1493, 1502, 1512, 1533, 1549, 1628, 1645, 1654, 1672, 1813, 2956, 3024, 3030, 3032, 3034, 3047, 3056, 3066, 3098, 3105, 3107, 3109, 3180, 3191, 3200, 3449, 3467, 3498, 3582, 3584, 3588
Zero-point energy: 220.6 kcal/mol
Entropy at 298.15 K (vibrations below 60 cm^-1 counted as 60): 602.2 J/(mol K)
Rotational constants (GHz): 0.791, 0.123, 0.115

41
NCNc1cncc(OC(=O)[C@H]2CC[C@@H](NN)CC2)c1 C13H21N5O2
H -1.18 6.41 0.56
H 3.15 -1.82 0.08
H -1.20 -4.15 -0.39
H -1.02 -1.72 -0.94
C 0.85 -4.42 0.19
C 0.62 2.73 -2.20
C -0.23 -3.70 -0.62
H -0.03 -3.86 -1.68
C -1.96 5.71 0.89
N -0.61 -5.22 1.88
O 1.46 0.45 0.70
H -1.04 -4.88 2.73
C 0.19 1.91 -1.16
H 1.33 -4.70 2.14
N -1.35 4.41 1.02
H -0.41 5.64 -1.22
C -0.26 -2.21 -0.32
N 0.52 -4.38 1.61
H -3.62 6.58 0.07
H 0.91 -5.46 -0.16
H 2.96 -4.25 0.61
H -0.53 -2.05 0.73
H 1.35 -1.69 -1.63
H 1.95 -2.08 1.33
N 0.40 4.04 -2.20
C 2.21 -3.76 -0.01
C 1.05 -0.10 -0.28
O 0.40 0.55 -1.29
H -2.87 5.53 -0.93
C -0.26 4.57 -1.17
C 2.18 -2.26 0.28
H -0.83 1.83 0.73
N -3.14 5.69 0.04
H -2.27 6.03 1.89
C -0.72 3.83 -0.08
H 1.15 2.30 -3.04
H -0.32 -6.18 2.04
C 1.11 -1.58 -0.57
H -1.94 3.76 1.51
H 2.51 -3.92 -1.05
C -0.50 2.45 -0.09